Computed positions (Å), a relaxed molecule. Atoms in the order of the SMILES, hydrogens last

N#CCC(=O)/C=C\CO:

atom x y z
N1 0.904 3.116 -1.885
C2 0.281 2.732 -0.991
C3 -0.497 2.219 0.132
C4 -0.449 0.697 0.274
O5 -1.452 0.123 0.656
C6 0.830 0.032 -0.015
C7 0.964 -1.294 -0.177
C8 -0.141 -2.318 -0.077
O9 -0.614 -2.480 1.243
H10 -0.102 2.648 1.055
H11 -1.538 2.519 0.041
H12 1.692 0.672 -0.141
H13 1.957 -1.662 -0.404
H14 -0.954 -2.037 -0.753
H15 0.239 -3.286 -0.388
H16 -1.123 -1.683 1.430